# Geometry, calculated (gas phase, Å, at the energy minimum)

11
C4H4N2S
C 0.445 1.180 0.561
N 0.448 -1.613 -2.119
H -0.149 2.206 2.298
H 1.203 1.902 0.285
N -0.583 -0.944 -0.152
C 0.279 0.034 -0.324
H -1.066 -2.707 -1.218
S 1.208 -0.202 -1.746
H -1.048 0.623 1.930
C -0.444 -1.826 -1.176
C -0.293 1.347 1.661

Structure: C=Cc1ncns1

22
C8H11ClO2
H 1.038 -3.518 1.057
C 0.166 -2.263 -0.379
H 2.240 0.700 -2.320
H 0.231 -2.986 -1.183
C 0.447 -0.356 -1.888
H 1.263 1.419 -1.015
O -0.490 -0.094 0.348
C -0.428 -0.944 -0.771
H 2.181 -0.035 -0.689
H 0.289 0.952 2.348
H 0.543 -1.831 1.644
H -1.424 -1.103 -1.199
C -1.219 1.975 1.265
O 0.207 -0.626 -3.043
H -1.860 2.846 1.236
C -1.341 1.011 0.133
C 1.614 0.487 -1.459
H -1.088 1.519 -0.807
C 0.611 -2.550 0.842
H -2.379 0.670 0.039
C -0.369 1.801 2.270
Cl -0.235 2.927 3.570

Structure: C=C[C@@H](OC/C=C/Cl)C(C)=O

22
C8H11ClO2
C 0.466 2.823 0.912
H 2.877 -3.334 -0.049
H 1.317 2.188 1.108
C -0.587 1.064 -0.522
O -2.904 0.524 -0.545
C 0.735 -0.777 -1.103
C 1.978 -2.833 -0.372
C -1.841 0.353 0.008
H 0.444 3.805 1.359
H 2.849 -0.971 -0.532
Cl 0.620 -3.895 -0.491
C -0.529 2.414 0.128
H -2.656 -0.745 1.633
H -1.095 0.059 1.988
O 0.588 0.344 -0.243
H -0.154 -1.412 -1.079
H -1.385 3.048 -0.068
C -1.677 -0.484 1.245
H 0.869 -0.428 -2.133
C 1.933 -1.535 -0.651
H -0.726 1.185 -1.603
H -1.122 -1.393 1.010

Structure: C=C[C@@H](OC/C=C\Cl)C(C)=O